## Isomers (calculated, isolated molecules, 298.15 K)

### C9H16OS (±0.009 eV)

isomer	enthalpy above the lowest of these (eV)
C[C@H]1COC[C@@H]2SCC[C@H]2C1	0.000
C[C@H]1COC[C@H]2SCC[C@H]2C1	0.004
C[C@H]1COC[C@H]2SCC[C@@H]2C1	0.029
C[C@H]1COC[C@@H]2SCC[C@@H]2C1	0.031

### C8H13NOS (±0.009 eV)

isomer	enthalpy above the lowest of these (eV)
C#C[C@H](NO)[C@@H]1CCCCS1	0.000
C#C[C@H](NO)[C@H]1CCCCS1	0.034

### C5H9BO4S (±0.009 eV)

isomer	enthalpy above the lowest of these (eV)
C[S@](=O)/C=C\C(=O)CB(O)O	0.000
C[S@](=O)/C=C/C(=O)CB(O)O	0.012

### C15H26N2O6S (±0.04 eV)

isomer	enthalpy above the lowest of these (eV)
CCO[C@H]1[C@H]2CCOC[C@H]2[C@](NC(C)=O)(S(C)(=O)=O)[C@@H]1NC(C)=O	0.000
COC(=O)[C@]1(S(=O)(=O)CCC(=O)[C@@H]2CCCCCNC2)NCCO1	1.655